Computed reaction enthalpies from bond strengths (isolated molecules, 298.15 K, bond dissociation enthalpies in kcal/mol, from a machine-learned potential, ±0.5 kcal/mol):

COCC#CCN(C)C + C -> CC#CCOC + CN(C)C
Broken: C-C in COCC#CCN(C)C 115.8, C-H in C 104.7
Formed: C-C in CC#CCOC 125.4, C-H in CN(C)C 92.4
ΔH = 220.5 - 217.8 = 2.7 kcal/mol